**Reaction energies (computed, gas phase, 298.15 K, machine-learned potential, ±2 kJ/mol)**

reaction,heat of reaction (kJ/mol),ΔG (kJ/mol)
CC(O)CCCN ⇌ CC=CCCN + water (O),52,0
CC(O)CCCc1ccccc1 + chlorine (ClCl) ⇌ CC(O)CCCc1cccc(Cl)c1 + hydrogen chloride (Cl),-124,-122
CC(O)CCCl + methane (C) ⇌ 2-propanol (CC(C)O) + chloroethane (CCCl),14,6
CC(O)CCF + chlorine (ClCl) ⇌ OC(CCl)CCF + hydrogen chloride (Cl),-122,-121
CC(O)CCN(C)C + chlorine (ClCl) ⇌ CC(O)C(Cl)CN(C)C + hydrogen chloride (Cl),-126,-124
CC(O)CCS + chlorine (ClCl) ⇌ OC(CCl)CCS + hydrogen chloride (Cl),-122,-122